## Deprotonation enthalpies, calculated (isolated molecules, 298.15 K, ±0.02 eV)

### NC1CCC(=O)C(N)C1

ion formed: atom; deprotonation enthalpy (eV)
NC1C[CH-]C(=O)C(N)C1: C; 15.721
N[C-]1CC(N)CCC1=O: C; 15.756
[NH-]C1CC(N)CCC1=O: N; 16.551
[NH-]C1CCC(=O)C(N)C1: N; 16.631

### CC(C)CC(CN)CO

CC(C)CC(CN)C[O-]: O; 16.067

### CC(=O)NCP(C)(C)=O

CC(=O)[N-]CP(C)(C)=O: N; 15.073
[CH2-]C(=O)NCP(C)(C)=O: C; 15.956